Conformers of N#C[C@]1(/C=N\O)CCCC[C@@H]1Cl, computed (isolated molecules, atoms numbered as in the SMILES, hydrogens last, from a machine-learned potential, ±0.1 kcal/mol)

| conformer | shape | energy above the lowest (kcal/mol) |
| --- | --- | --- |
| 1 | C2-C3-C4-N5 179°; C4-N5-O6-H14 -179°; C2 on C3 axial; C4 on C3 equatorial; Cl12 on C11 equatorial | 0.00 |
| 2 | C2-C3-C4-N5 -54°; C4-N5-O6-H14 175°; C2 on C3 axial; C4 on C3 equatorial; Cl12 on C11 equatorial | 0.16 |
| 3 | C2-C3-C4-N5 57°; C4-N5-O6-H14 -175°; C2 on C3 equatorial; C4 on C3 axial; Cl12 on C11 axial | 1.75 |
| 4 | C2-C3-C4-N5 -59°; C4-N5-O6-H14 176°; C2 on C3 equatorial; C4 on C3 axial; Cl12 on C11 axial | 2.81 |
| 5 | C2-C3-C4-N5 23°; C4-N5-O6-H14 -179°; C2 on C3 axial; C4 on C3 equatorial; Cl12 on C11 equatorial | 3.19 |